## Calculated bonds broken and formed (isolated molecules, 298.15 K, bond dissociation enthalpies in kJ/mol, from a machine-learned potential, ±2 kJ/mol)

COCC=CCN + hydrogen peroxide, OO → COCO + NCC=CO: ΔH -267.8 kJ/mol
  broken: C-C in COCC=CCN 406.9, O-O in hydrogen peroxide, OO 209.5
  formed: C-O in COCO 408.7, C-O in NCC=CO 475.5

C=CC(N)C(=O)OCN + water, O → vinyl alcohol, C=CO + NCOC(=O)CN: ΔH 37.6 kJ/mol
  broken: C-C in C=CC(N)C(=O)OCN 331.4, O-H in water, O 496.4
  formed: C-O in vinyl alcohol, C=CO 458.8, C-H in NCOC(=O)CN 331.4

COC(=N)CCF + ammonia, N → NCF + COC(C)=N: ΔH 1.9 kJ/mol
  broken: C-C in COC(=N)CCF 357.0, N-H in ammonia, N 448.6
  formed: C-N in NCF 401.0, C-H in COC(C)=N 402.7